Enthalpies of homolysis (computed, isolated molecules, 298.15 K, ±0.5 kcal/mol)

**O=S1(=O)CCC=C1CF**

bond  radicals formed                           enthalpy of homolysis (kcal/mol)
C-H   O=S1(=O)CC[C]=C1CF + hydrogen atom, [H]   113.3
C-C   O=S1(=O)[C]=CCC1 + [CH2]F                 108.6
C-H   O=S1(=O)[CH]CC=C1CF + hydrogen atom, [H]  99.3
C-F   [CH2]C1=CCCS1(=O)=O + fluorine atom, [F]  97.7
C-H   O=S1(=O)CCC=C1[CH]F + hydrogen atom, [H]  87.0
C-H   O=S1(=O)C[CH]C=C1CF + hydrogen atom, [H]  85.8

**O=S1(=O)CCC=C1CO**

bond  radicals formed                               enthalpy of homolysis (kcal/mol)
C-H   O=S1(=O)CC[C]=C1CO + hydrogen atom, [H]       112.0
O-H   [O]CC1=CCCS1(=O)=O + hydrogen atom, [H]       106.7
C-C   O=S1(=O)[C]=CCC1 + [CH2]O                     106.1
C-H   O=S1(=O)[CH]CC=C1CO + hydrogen atom, [H]      99.7
C-H   O=S1(=O)C[CH]C=C1CO + hydrogen atom, [H]      85.8
C-O   [CH2]C1=CCCS1(=O)=O + hydroxyl radical, [OH]  81.8
C-H   O=S1(=O)CCC=C1[CH]O + hydrogen atom, [H]      81.0

**O=S1(=O)CCC=C1F**

bond  radicals formed                          enthalpy of homolysis (kcal/mol)
C-F   O=S1(=O)[C]=CCC1 + fluorine atom, [F]    122.6
C-H   O=S1(=O)CC[C]=C1F + hydrogen atom, [H]   114.4
C-H   O=S1(=O)[CH]CC=C1F + hydrogen atom, [H]  99.3
C-H   O=S1(=O)C[CH]C=C1F + hydrogen atom, [H]  86.2

**O=S1(=O)CCC=C1S**

bond  radicals formed                            enthalpy of homolysis (kcal/mol)
C-H   O=S1(=O)CC[C]=C1S + hydrogen atom, [H]     112.6
C-H   O=S1(=O)[CH]CC=C1S + hydrogen atom, [H]    100.0
C-S   O=S1(=O)[C]=CCC1 + sulfanyl radical, [SH]  93.5
C-H   O=S1(=O)C[CH]C=C1S + hydrogen atom, [H]    83.8
S-H   O=S1(=O)CCC=C1[S] + hydrogen atom, [H]     82.9

**OC1CC2CCCC1C2**

bond  radicals formed                           enthalpy of homolysis (kcal/mol)
O-H   [O]C1CC2CCCC1C2 + hydrogen atom, [H]      104.1
C-H   OC1C[C]2CCCC1C2 + hydrogen atom, [H]      102.8
C-H   OC1CC2CCC[C]1C2 + hydrogen atom, [H]      102.6
C-H   OC1CC2[CH]C1CCC2 + hydrogen atom, [H]     101.3
C-H   OC1CC2[CH]CCC1C2 + hydrogen atom, [H]     99.3
C-H   OC1CC2CC[CH]C1C2 + hydrogen atom, [H]     98.7
C-H   OC1[CH]C2CCCC1C2 + hydrogen atom, [H]     98.6
C-H   OC1CC2C[CH]CC1C2 + hydrogen atom, [H]     97.3
C-O   hydroxyl radical, [OH] + [CH]1CC2CCCC1C2  94.2
C-H   O[C]1CC2CCCC1C2 + hydrogen atom, [H]      94.1

**C#CC1CCC1CO**

bond  radicals formed                          enthalpy of homolysis (kcal/mol)
C-H   [C]#CC1CCC1CO + hydrogen atom, [H]       132.5
C-C   [C]#C + OCC1[CH]CC1                      127.4
O-H   C#CC1CCC1C[O] + hydrogen atom, [H]       105.1
C-H   C#CC1[CH]CC1CO + hydrogen atom, [H]      100.7
C-H   C#CC1C[CH]C1CO + hydrogen atom, [H]      100.1
C-H   C#CC1CC[C]1CO + hydrogen atom, [H]       99.8
C-H   C#CC1CCC1[CH]O + hydrogen atom, [H]      94.1
C-O   C#CC1CCC1[CH2] + hydroxyl radical, [OH]  93.9
C-C   C#CC1[CH]CC1 + [CH2]O                    89.8
C-H   C#C[C]1CCC1CO + hydrogen atom, [H]       88.4